**Computed conformers of OC/C=C/OCc1ccc(Cl)cc1 (isolated molecules, atoms numbered as in the SMILES, hydrogens last, machine-learned potential, ±0.1 kcal/mol)**

| conformer | shape | energy above the lowest (kcal/mol) |
| --- | --- | --- |
| 1 | H14-O1-C2-C3 -50°; O1-C2-C3-C4 117°; C3-C4-O5-C6 1°; C4-O5-C6-C7 73°; O5-C6-C7-C8 -141° | 0.00 |
| 2 | H14-O1-C2-C3 52°; O1-C2-C3-C4 -113°; C3-C4-O5-C6 -2°; C4-O5-C6-C7 75°; O5-C6-C7-C8 40° | 0.11 |
| 3 | H14-O1-C2-C3 -52°; O1-C2-C3-C4 117°; C3-C4-O5-C6 1°; C4-O5-C6-C7 -179°; O5-C6-C7-C8 85° | 0.16 |
| 4 | H14-O1-C2-C3 169°; O1-C2-C3-C4 117°; C3-C4-O5-C6 1°; C4-O5-C6-C7 -179°; O5-C6-C7-C8 74° | 1.40 |
| 5 | H14-O1-C2-C3 -65°; O1-C2-C3-C4 -10°; C3-C4-O5-C6 -2°; C4-O5-C6-C7 73°; O5-C6-C7-C8 32° | 1.60 |